**Conformers of O/N=C/[C@H]1CC[C@]2(O)CC[C@H]2C1 (computed, gas phase, atoms numbered as in the SMILES, hydrogens last, from a machine-learned potential, ±0.1 kcal/mol)**

conformer	shape	relative energy (kcal/mol)
1	H13-O1-N2-C3 -180°; N2-C3-C4-C5 116°; C6-C7-O8-H20 -78°; C3 on C4 equatorial; O8 on C7 axial; C9 on C7 equatorial; C10 on C11 equatorial	0.00
2	H13-O1-N2-C3 180°; N2-C3-C4-C5 119°; C6-C7-O8-H20 -175°; C3 on C4 equatorial; O8 on C7 axial; C9 on C7 equatorial; C10 on C11 equatorial	0.63
3	H13-O1-N2-C3 179°; N2-C3-C4-C5 -2°; C6-C7-O8-H20 -74°; C3 on C4 equatorial; O8 on C7 axial; C9 on C7 equatorial; C10 on C11 equatorial	0.81
4	H13-O1-N2-C3 -179°; N2-C3-C4-C5 -124°; C6-C7-O8-H20 -79°; C3 on C4 equatorial; O8 on C7 axial; C9 on C7 equatorial; C10 on C11 equatorial	0.85
5	H13-O1-N2-C3 179°; N2-C3-C4-C5 -3°; C6-C7-O8-H20 -175°; C3 on C4 equatorial; O8 on C7 axial; C9 on C7 equatorial; C10 on C11 equatorial	1.58